**Conformers, computed (gas phase, atoms numbered as in the SMILES, hydrogens last, ±0.1 kcal/mol)**

CC(=S)OCC1CCC1:

conformer: shape | ΔE (kcal/mol)
1: C1-C2-O4-C5 -180°; C2-O4-C5-C6 -177°; O4-C5-C6-C7 174° | 0.00
2: C1-C2-O4-C5 -179°; C2-O4-C5-C6 -177°; O4-C5-C6-C7 55° | 0.01
3: C1-C2-O4-C5 -179°; C2-O4-C5-C6 -179°; O4-C5-C6-C7 170° | 0.30
4: C1-C2-O4-C5 179°; C2-O4-C5-C6 -86°; O4-C5-C6-C7 -68° | 0.40
5: C1-C2-O4-C5 179°; C2-O4-C5-C6 178°; O4-C5-C6-C7 50° | 0.75

CC(=S)OC[C@@H]1CO1:

1: C1-C2-O4-C5 179°; C2-O4-C5-C6 -179°; O4-C5-C6-C7 150° | 0.00
2: C1-C2-O4-C5 -180°; C2-O4-C5-C6 84°; O4-C5-C6-C7 146° | 0.35
3: C1-C2-O4-C5 179°; C2-O4-C5-C6 179°; O4-C5-C6-C7 -97° | 0.56
4: C1-C2-O4-C5 -178°; C2-O4-C5-C6 176°; O4-C5-C6-C7 17° | 0.70
5: C1-C2-O4-C5 -174°; C2-O4-C5-C6 99°; O4-C5-C6-C7 26° | 1.83

CC(=S)OCCC#N:

1: C1-C2-O4-C5 179°; C2-O4-C5-C6 -179°; O4-C5-C6-C7 64° | 0.00
2: C1-C2-O4-C5 180°; C2-O4-C5-C6 84°; O4-C5-C6-C7 176° | 0.19
3: C1-C2-O4-C5 179°; C2-O4-C5-C6 179°; O4-C5-C6-C7 180° | 0.25
4: C1-C2-O4-C5 1°; C2-O4-C5-C6 180°; O4-C5-C6-C7 180° | 7.70

CC(=S)OCCC(=O)O:

1: C1-C2-O4-C5 178°; C2-O4-C5-C6 -179°; O4-C5-C6-C7 69°; C5-C6-C7-O8 21°; C6-C7-O9-H17 -178° | 0.00
2: C1-C2-O4-C5 180°; C2-O4-C5-C6 84°; O4-C5-C6-C7 176°; C5-C6-C7-O8 -1°; C6-C7-O9-H17 -180° | 0.42
3: C1-C2-O4-C5 180°; C2-O4-C5-C6 177°; O4-C5-C6-C7 179°; C5-C6-C7-O8 0°; C6-C7-O9-H17 -180° | 0.57
4: C1-C2-O4-C5 -179°; C2-O4-C5-C6 -179°; O4-C5-C6-C7 -60°; C5-C6-C7-O8 135°; C6-C7-O9-H17 -179° | 0.60
5: C1-C2-O4-C5 -174°; C2-O4-C5-C6 102°; O4-C5-C6-C7 -65°; C5-C6-C7-O8 91°; C6-C7-O9-H17 175° | 2.06

CC(=S)OCCCO:

1: C1-C2-O4-C5 -178°; C2-O4-C5-C6 -105°; O4-C5-C6-C7 70°; C5-C6-C7-O8 63°; C6-C7-O8-H18 -79° | 0.00
2: C1-C2-O4-C5 -180°; C2-O4-C5-C6 179°; O4-C5-C6-C7 -60°; C5-C6-C7-O8 76°; C6-C7-O8-H18 -48° | 1.40
3: C1-C2-O4-C5 178°; C2-O4-C5-C6 179°; O4-C5-C6-C7 63°; C5-C6-C7-O8 62°; C6-C7-O8-H18 -175° | 1.46
4: C1-C2-O4-C5 -179°; C2-O4-C5-C6 -178°; O4-C5-C6-C7 65°; C5-C6-C7-O8 178°; C6-C7-O8-H18 177° | 2.16
5: C1-C2-O4-C5 -179°; C2-O4-C5-C6 85°; O4-C5-C6-C7 64°; C5-C6-C7-O8 62°; C6-C7-O8-H18 70° | 2.19

CC(=S)OCCCl:

1: C1-C2-O4-C5 -179°; C2-O4-C5-C6 179°; O4-C5-C6-Cl7 -68° | 0.00
2: C1-C2-O4-C5 180°; C2-O4-C5-C6 180°; O4-C5-C6-Cl7 -180° | 0.16
3: C1-C2-O4-C5 -179°; C2-O4-C5-C6 -85°; O4-C5-C6-Cl7 -176° | 0.18
4: C1-C2-O4-C5 -179°; C2-O4-C5-C6 -81°; O4-C5-C6-Cl7 -63° | 0.19
5: C1-C2-O4-C5 0°; C2-O4-C5-C6 -180°; O4-C5-C6-Cl7 -180° | 7.44